## Electron affinities of radicals (computed, gas phase, 298.15 K, machine-learned potential, ±0.02 eV)

{"radical": "CC(CC[NH])N(C)C", "anion": "CC(CC[NH-])N(C)C", "electron_affinity_ev": 0.782}